Geometry (calculated, isolated molecules, Å, at the energy minimum):

**N#C[C@@H]1C[C@@H](F)CO1, C5H6FNO**

Rotational constants (GHz): 4.912, 1.398, 1.297

14
N#C[C@@H]1C[C@@H](F)CO1
N -0.939 1.883 2.279
C -0.259 1.499 1.427
C 0.585 0.979 0.326
C -0.276 0.600 -0.897
C -0.349 -0.927 -0.823
F 0.415 -1.472 -1.846
C 0.286 -1.251 0.513
O 1.232 -0.209 0.727
H 1.349 1.717 0.101
H 0.224 0.878 -1.820
H -1.256 1.067 -0.870
H -1.356 -1.325 -0.929
H 0.814 -2.198 0.510
H -0.472 -1.243 1.303

**N#C[C@@H]1C[C@H](F)CO1, C5H6FNO**

Rotational constants (GHz): 2.943, 1.978, 1.606

14
N#C[C@@H]1C[C@H](F)CO1
N -1.357 -2.655 0.420
C -1.083 -1.555 0.645
C -0.737 -0.145 0.938
C -0.826 0.740 -0.304
C 0.527 0.516 -0.963
F 0.424 -0.477 -1.926
C 1.419 0.023 0.180
O 0.605 -0.023 1.354
H -1.369 0.194 1.755
H -0.916 1.774 0.020
H -1.642 0.495 -0.978
H 0.912 1.400 -1.463
H 1.789 -0.971 -0.073
H 2.254 0.684 0.394

**COC(=O)[C@@H]1C[C@@H](CO)[C@@H](B(O)O)[C@@H]2O[C@]2(Cl)C1, C10H16BClO6**

Rotational constants (GHz): 0.405, 0.322, 0.236

34
COC(=O)[C@@H]1C[C@@H](CO)[C@@H](B(O)O)[C@@H]2O[C@]2(Cl)C1
C -1.176 -4.310 1.229
O -0.423 -3.162 0.817
C -1.164 -2.084 0.525
O -2.364 -2.056 0.627
C -0.294 -0.949 0.024
C -1.038 0.377 0.169
C -0.426 1.529 -0.625
C -1.191 2.822 -0.378
O -1.190 3.262 0.987
C 1.097 1.677 -0.440
B 1.640 1.586 1.058
O 2.731 0.799 1.287
O 1.091 2.262 2.094
C 1.878 0.746 -1.336
O 1.381 0.525 -2.685
C 1.426 -0.564 -1.805
Cl 2.709 -1.733 -2.184
C 0.125 -1.249 -1.425
H -1.853 -4.619 0.437
H -1.751 -4.083 2.122
H -0.442 -5.082 1.429
H 0.612 -0.960 0.633
H -1.076 0.631 1.232
H -2.068 0.224 -0.156
H -0.582 1.329 -1.690
H -2.223 2.704 -0.714
H -0.741 3.632 -0.950
H -1.915 2.834 1.443
H 1.363 2.687 -0.783
H 3.000 0.835 2.209
H 0.304 2.764 1.825
H 2.952 0.875 -1.306
H -0.654 -0.930 -2.119
H 0.262 -2.320 -1.550